Electron affinities of radicals, calculated (gas phase, 298.15 K, ±0.02 eV)

radical: anion; electron affinity (eV)
COC([CH]C#N)=NC[N+](=O)[O-]: COC([CH-]C#N)=NC[N+](=O)[O-]; 3.136
CCN1CC[C](C(=O)O)CC1=O: CCN1CC[C-](C(=O)O)CC1=O; 1.931
CCN1CCC(C([O])=O)CC1=O: CCN1CCC(C(=O)[O-])CC1=O; 3.777
CCN1CCC(C(=O)O)[CH]C1=O: CCN1CCC(C(=O)O)[CH-]C1=O; 1.734
CN(C)C[N]c1cccc(CN)c1: CN(C)C[N-]c1cccc(CN)c1; 1.886
CN(C)CNc1cccc(C[NH])c1: CN(C)CNc1cccc(C[NH-])c1; 0.987
c1ccc(COC23C[N]CCC2CCSC3)cc1: c1ccc(COC23C[N-]CCC2CCSC3)cc1; 1.260